## Electron affinities of radicals, calculated (gas phase, 298.15 K, machine-learned potential, ±0.02 eV)

radical,anion,electron affinity (eV)
[CH2]C(=O)C1CN(CO)CCO1,[CH2-]C(=O)C1CN(CO)CCO1,2.117
CC(=O)C1CN(C[O])CCO1,CC(=O)C1CN(C[O-])CCO1,2.411
[CH2]C(=O)C1CN(F)CCO1,[CH2-]C(=O)C1CN(F)CCO1,2.175
[CH2]C(=O)C1CN(N(C)C)CCO1,[CH2-]C(=O)C1CN(N(C)C)CCO1,1.980
[CH2]C(=O)C1CN(N)CCO1,[CH2-]C(=O)C1CN(N)CCO1,2.020
CC(=O)C1CN([NH])CCO1,CC(=O)C1CN([NH-])CCO1,0.553
[CH2]C(=O)C1CN(O)CCO1,[CH2-]C(=O)C1CN(O)CCO1,2.015
CC(=O)C1CN([O])CCO1,CC(=O)C1CN([O-])CCO1,1.016
[CH2]C(=O)C1CN(S(C)(=O)=O)CCO1,[CH2-]C(=O)C1CN(S(C)(=O)=O)CCO1,2.321
[CH2]S(=O)(=O)N1CCOC(C(C)=O)C1,[CH2-]S(=O)(=O)N1CCOC(C(C)=O)C1,2.466